**Effects of one substituent (computed, gas phase, 298.15 K, machine-learned potential, ±0.5 kcal/mol)**

Bond dissociation enthalpy:

substituent: molecule | product | bond dissociation enthalpy (kcal/mol)
acetamido: CC(=O)NCC(CC=O)N(C)C | CC(=O)NCC([CH]C=O)N(C)C + [H] | 90.7
H: CC(CC=O)N(C)C | CC([CH]C=O)N(C)C + [H] | 91.0
4-methylphenyl: Cc1ccc(CC(CC=O)N(C)C)cc1 | Cc1ccc(CC([CH]C=O)N(C)C)cc1 + [H] | 91.1
cyano: CN(C)C(CC#N)CC=O | CN(C)C([CH]C=O)CC#N + [H] | 91.6
nitro: CN(C)C(CC=O)C[N+](=O)[O-] | CN(C)C([CH]C=O)C[N+](=O)[O-] + [H] | 91.9
4-pyridyl: CN(C)C(CC=O)Cc1ccncc1 | CN(C)C([CH]C=O)Cc1ccncc1 + [H] | 91.9

Deprotonation enthalpy:

substituent: molecule | product | deprotonation enthalpy (kcal/mol)
cyano: COC(=O)CNC(=O)C(N)C#N | COC(=O)CNC(=O)C([NH-])C#N | 361.3
carbamoyl: COC(=O)CNC(=O)C(N)C(N)=O | COC(=O)CNC(=O)C([NH-])C(N)=O | 371.2
phenyl: COC(=O)CNC(=O)C(N)c1ccccc1 | COC(=O)CNC(=O)C([NH-])c1ccccc1 | 372.0
methoxycarbonyl: COC(=O)CNC(=O)C(N)C(=O)OC | COC(=O)CNC(=O)C([NH-])C(=O)OC | 372.2
hydroxy: COC(=O)CNC(=O)C(N)O | COC(=O)CNC(=O)C([NH-])O | 373.3
methoxy: COC(=O)CNC(=O)C(N)OC | COC(=O)CNC(=O)C([NH-])OC | 373.8
amino: COC(=O)CNC(=O)C(N)N | COC(=O)CNC(=O)C([NH-])N | 375.5
ethyl: CCC(N)C(=O)NCC(=O)OC | CCC([NH-])C(=O)NCC(=O)OC | 377.4

trifluoromethoxy: O=C(O)NOC(F)(F)F | O=C(O)[N-]OC(F)(F)F | 332.5
methylsulfinyl: CS(=O)NC(=O)O | CS(=O)[N-]C(=O)O | 334.0
4-(trifluoromethyl)phenyl: O=C(O)Nc1ccc(C(F)(F)F)cc1 | O=C(O)[N-]c1ccc(C(F)(F)F)cc1 | 336.3
2-furyl: O=C(O)Nc1ccco1 | O=C(O)[N-]c1ccco1 | 342.0
phenyl: O=C(O)Nc1ccccc1 | O=C(O)[N-]c1ccccc1 | 345.2
methylthio: CSNC(=O)O | CS[N-]C(=O)O | 347.9
aminomethyl: NCNC(=O)O | NC[N-]C(=O)O | 356.3
cyclopropyl: O=C(O)NC1CC1 | O=C(O)[N-]C1CC1 | 356.3